## Calculated geometry and vibrations (gas phase, Å, at the energy minimum)

### C=Cc1cnc(C#N)nc1, C7H5N3

15
C=Cc1cnc(C#N)nc1 C7H5N3
C -2.395 1.073 1.179
C -1.144 1.376 0.821
C -0.201 0.454 0.185
C 1.161 0.746 0.143
N 2.065 -0.068 -0.398
C 1.581 -1.196 -0.912
C 2.550 -2.106 -1.485
N 3.326 -2.836 -1.936
N 0.306 -1.585 -0.964
C -0.572 -0.749 -0.419
H -3.027 1.811 1.648
H -2.816 0.089 1.028
H -0.763 2.370 1.024
H 1.540 1.670 0.564
H -1.610 -1.049 -0.478

Frequencies (harmonic, cm-1): 41, 97, 140, 230, 247, 375, 405, 408, 513, 540, 562, 666, 686, 694, 812, 851, 947, 962, 992, 1013, 1042, 1065, 1220, 1241, 1287, 1301, 1332, 1408, 1456, 1474, 1583, 1623, 1683, 2295, 3159, 3166, 3172, 3185, 3254
Zero-point energy: 67.4 kcal/mol
Entropy at 298.15 K (vibrations below 60 cm^-1 counted as 60): 380.5 J/(mol K)
Rotational constants (GHz): 5.271, 0.748, 0.657

### C#Cc1nc(/C=N/O)c(NO)nc1Br, C7H5BrN4O2

19
C#Cc1nc(/C=N/O)c(NO)nc1Br C7H5BrN4O2
C 4.091 1.894 0.306
C 2.941 1.537 0.251
C 1.581 1.114 0.184
N 1.331 -0.199 0.035
C 0.081 -0.621 -0.023
C -0.099 -2.050 -0.224
N -1.270 -2.554 -0.343
O -1.196 -3.926 -0.550
C -0.994 0.310 0.089
N -2.286 -0.065 0.134
O -3.248 0.933 0.003
N -0.755 1.619 0.200
C 0.507 2.006 0.252
Br 0.807 3.852 0.414
H 5.104 2.208 0.354
H 0.795 -2.663 -0.280
H -2.117 -4.193 -0.596
H -2.558 -0.948 -0.275
H -2.717 1.746 0.068

Frequencies (harmonic, cm-1): 43, 81, 112, 130, 148, 166, 185, 201, 244, 255, 291, 375, 383, 387, 400, 406, 454, 490, 499, 524, 560, 631, 666, 675, 686, 698, 769, 791, 906, 969, 1014, 1046, 1077, 1200, 1264, 1280, 1336, 1361, 1388, 1461, 1490, 1548, 1574, 1619, 1665, 2173, 3159, 3462, 3567, 3614, 3834
Zero-point energy: 76.1 kcal/mol
Entropy at 298.15 K (vibrations below 60 cm^-1 counted as 60): 483.7 J/(mol K)
Rotational constants (GHz): 0.922, 0.298, 0.225

### C=C[C@H](S/C=C\Br)C(=O)O, C6H7BrO2S

17
C=C[C@H](S/C=C\Br)C(=O)O C6H7BrO2S
C -1.189 1.951 -1.618
C -0.667 1.262 -0.606
C 0.502 0.348 -0.770
S 0.053 -1.420 -0.609
C -0.518 -1.453 1.040
C -1.164 -2.490 1.571
Br -1.566 -4.036 0.583
C 1.606 0.649 0.214
O 1.431 1.000 1.352
O 2.822 0.456 -0.321
H -2.042 2.596 -1.473
H -0.780 1.881 -2.617
H -1.079 1.343 0.391
H 0.901 0.406 -1.781
H -0.287 -0.598 1.662
H -1.485 -2.520 2.598
H 3.463 0.622 0.383

Frequencies (harmonic, cm-1): 23, 61, 66, 96, 100, 123, 192, 227, 285, 386, 406, 461, 522, 589, 612, 652, 663, 684, 714, 801, 849, 907, 919, 948, 997, 1010, 1138, 1171, 1184, 1237, 1279, 1305, 1325, 1407, 1466, 1612, 1690, 1803, 3105, 3149, 3178, 3187, 3239, 3245, 3766
Zero-point energy: 75.5 kcal/mol
Entropy at 298.15 K (vibrations below 60 cm^-1 counted as 60): 458.6 J/(mol K)
Rotational constants (GHz): 1.544, 0.354, 0.325